## Bond lengths and angles (calculated, isolated molecules, atoms numbered as in the SMILES, hydrogens last)

### C=CO[C@H](/C=C/N)c1ccco1

bond,length (Å)
C1=C2,1.334
C2-O3,1.357
O3-C4,1.430
C4-C5,1.490
C5=C6,1.336
C6-N7,1.388
C4-C8,1.496
C8:C9,1.355
C9:C10,1.433
C10:C11,1.354
C11:O12,1.362
O12:C8,1.361
C1-H13,1.078
C1-H14,1.078
C2-H15,1.081
C4-H16,1.094
C5-H17,1.084
C6-H18,1.083
N7-H19,1.007
N7-H20,1.005
C9-H21,1.075
C10-H22,1.075
C11-H23,1.074

angle,value (degrees)
C1-C2-O3,128.4
C2-O3-C4,116.5
O3-C4-C5,107.8
O3-C4-C8,109.9
C5-C4-C8,112.1
C4-C5-C6,121.7
C5-C6-N7,125.9
C4-C8-C9,133.4
C4-C8-O12,116.1
C9-C8-O12,110.5
C8-C9-C10,106.1
C9-C10-C11,106.2
C10-C11-O12,110.5
C11-O12-C8,106.7

### COc1ccc2ccc(C=O)nc2c1

bond,length (Å)
C1-O2,1.417
O2-C3,1.353
C3:C4,1.420
C4:C5,1.364
C5:C6,1.418
C6:C7,1.411
C7:C8,1.369
C8:C9,1.410
C9-C10,1.489
C10=O11,1.209
C9:N12,1.319
N12:C13,1.359
C13:C14,1.418
C14:C3,1.372
C13:C6,1.417
C1-H15,1.084
C1-H16,1.091
C1-H17,1.091
C4-H18,1.080
C5-H19,1.082
C7-H20,1.082
C8-H21,1.080
C10-H22,1.101
C14-H23,1.078

angle,value (degrees)
C1-O2-C3,116.6
O2-C3-C4,114.4
O2-C3-C14,125.0
C4-C3-C14,120.6
C3-C4-C5,120.4
C4-C5-C6,120.6
C5-C6-C7,123.1
C5-C6-C13,118.7
C7-C6-C13,118.3
C6-C7-C8,119.3
C7-C8-C9,118.0
C8-C9-C10,120.4
C8-C9-N12,124.8
C10-C9-N12,114.9

### NC1=C[C@H](CO)C1

bond,length (Å)
N1-C2,1.376
C2=C3,1.348
C3-C4,1.520
C4-C5,1.517
C5-O6,1.417
C4-C7,1.564
C7-C2,1.507
N1-H8,1.006
N1-H9,1.006
C3-H10,1.081
C4-H11,1.092
C5-H12,1.090
C5-H13,1.095
O6-H14,0.962
C7-H15,1.090
C7-H16,1.090

angle,value (degrees)
N1-C2-C3,136.3
N1-C2-C7,128.3
C3-C2-C7,95.1
C2-C3-C4,93.1
C3-C4-C5,116.3
C3-C4-C7,86.3
C5-C4-C7,115.7
C4-C5-O6,112.4
C4-C7-C2,85.6

### C#C[C@H]1[C@H]2N[C@H]3SCC[C@H](C(F)F)[C@@]3(C(C)(C)C)[C@H]2CC[C@H]1OC

bond,length (Å)
C1#C2,1.207
C2-C3,1.464
C3-C4,1.532
C4-N5,1.456
N5-C6,1.458
C6-S7,1.795
S7-C8,1.802
C8-C9,1.515
C9-C10,1.539
C10-C11,1.523
C11-F12,1.365
C11-F13,1.369
C10-C14,1.565
C14-C15,1.581
C15-C16,1.539
C15-C17,1.536
C15-C18,1.535
C14-C19,1.576
C19-C20,1.530
C20-C21,1.527
C21-C22,1.535
C22-O23,1.411
O23-C24,1.412
C22-C3,1.543
C19-C4,1.565
C14-C6,1.578
C1-H25,1.062
C3-H26,1.093
C4-H27,1.095
N5-H28,1.015
C6-H29,1.089
C8-H30,1.089
C8-H31,1.092
C9-H32,1.085
C9-H33,1.092
C10-H34,1.094
C11-H35,1.082
C16-H36,1.090
C16-H37,1.091
C16-H38,1.090
C17-H39,1.090
C17-H40,1.087
C17-H41,1.091
C18-H42,1.086
C18-H43,1.087
C18-H44,1.092
C19-H45,1.091
C20-H46,1.089
C20-H47,1.090
C21-H48,1.092
C21-H49,1.089
C22-H50,1.099
C24-H51,1.092
C24-H52,1.086
C24-H53,1.095

angle,value (degrees)
C1-C2-C3,177.7
C2-C3-C4,113.4
C2-C3-C22,113.0
C4-C3-C22,108.3
C3-C4-N5,112.1
C3-C4-C19,115.4
N5-C4-C19,108.1
C4-N5-C6,103.7
N5-C6-S7,112.0
N5-C6-C14,107.5
S7-C6-C14,119.1
C6-S7-C8,98.0
S7-C8-C9,111.3
C8-C9-C10,113.4